Bond strengths (computed, gas phase, 298.15 K, ±0.02 eV)

O=CCCC(=O)C1CCC1:

bond	radicals formed	bond dissociation enthalpy (eV)
C-H	O=CCCC(=O)C1[CH]CC1 + hydrogen atom, [H]	4.386
C-H	O=CCCC(=O)C1C[CH]C1 + hydrogen atom, [H]	4.337
C-H	O=CC[CH]C(=O)C1CCC1 + hydrogen atom, [H]	4.082
C-H	O=C[CH]CC(=O)C1CCC1 + hydrogen atom, [H]	4.038
C-H	O=CCCC(=O)[C]1CCC1 + hydrogen atom, [H]	3.978
C-H	O=[C]CCC(=O)C1CCC1 + hydrogen atom, [H]	3.913
C-C	O=[C]CCC=O + [CH]1CCC1	3.763
C-C	[CH2]CC=O + O=[C]C1CCC1	3.712
C-C	formyl radical, [CH]=O + [CH2]CC(=O)C1CCC1	3.710
C-C	[CH2]C=O + [CH2]C(=O)C1CCC1	3.444

CCCOC(=O)c1cccc(C(C)C)c1:

bond	radicals formed	bond dissociation enthalpy (eV)
C-H	CCCOC(=O)c1[c]ccc(C(C)C)c1 + hydrogen atom, [H]	4.937
C-H	CCCOC(=O)c1[c]c(C(C)C)ccc1 + hydrogen atom, [H]	4.892
C-H	CCCOC(=O)c1c[c]cc(C(C)C)c1 + hydrogen atom, [H]	4.886
C-H	CCCOC(=O)c1cc[c]c(C(C)C)c1 + hydrogen atom, [H]	4.863
C-C	CCCO[C]=O + CC(C)c1c[c]ccc1	4.661
C-H	[CH2]CCOC(=O)c1cccc(C(C)C)c1 + hydrogen atom, [H]	4.417
C-H	[CH2]C(C)c1cccc(C(=O)OCCC)c1 + hydrogen atom, [H]	4.409
C-C	CCCOC(=O)c1c[c]ccc1 + isopropyl radical, C[CH]C	4.389
C-O	CCC[O] + CC(C)c1cccc([C]=O)c1	4.356
C-H	C[CH]COC(=O)c1cccc(C(C)C)c1 + hydrogen atom, [H]	4.318
C-H	CC[CH]OC(=O)c1cccc(C(C)C)c1 + hydrogen atom, [H]	4.248
C-C	methyl radical, [CH3] + [CH2]COC(=O)c1cccc(C(C)C)c1	3.946
C-O	[CH2]CC + CC(C)c1cccc(C([O])=O)c1	3.888
C-C	ethyl radical, [CH2]C + [CH2]OC(=O)c1cccc(C(C)C)c1	3.863
C-H	CCCOC(=O)c1cccc([C](C)C)c1 + hydrogen atom, [H]	3.773
C-C	C[CH]c1cccc(C(=O)OCCC)c1 + methyl radical, [CH3]	3.331

NCC1CCN(O)C(=O)C1:

bond	radicals formed	bond dissociation enthalpy (eV)
C-H	NCC1[CH]CN(O)C(=O)C1 + hydrogen atom, [H]	4.385
N-H	[NH]CC1CCN(O)C(=O)C1 + hydrogen atom, [H]	4.318
C-H	NC[C]1CCN(O)C(=O)C1 + hydrogen atom, [H]	4.239
C-H	NCC1[CH]C(=O)N(O)CC1 + hydrogen atom, [H]	4.102
C-H	N[CH]C1CCN(O)C(=O)C1 + hydrogen atom, [H]	4.014
C-H	NCC1C[CH]N(O)C(=O)C1 + hydrogen atom, [H]	3.995
C-N	amino radical, [NH2] + [CH2]C1CCN(O)C(=O)C1	3.744
O-H	NCC1CCN([O])C(=O)C1 + hydrogen atom, [H]	3.626
C-C	[CH2]N + O=C1C[CH]CCN1O	3.567
N-O	NCC1CC[N]C(=O)C1 + hydroxyl radical, [OH]	3.122